Interaction energies (calculated, gas phase, molecules kept rigid in the shapes that they have in contact, zero with the same shapes far apart, from a machine-learned potential, ±0.1 kcal/mol)

COC[SiH2]OC and FC(F)F (fluoroform), O···C:

| distance (Å) | energy (kcal/mol) |
| --- | --- |
| 2.67 | -1.8 |
| 2.87 | -4.1 |
| 3.07 | -4.6 |
| 3.27 | -4.4 |
| 3.47 | -3.8 |
| 3.77 | -3.0 |
| 4.07 | -2.2 |
| 4.57 | -1.4 |
| 5.07 | -0.9 |
| 6.07 | -0.4 |
| 7.07 | -0.2 |
| 9.07 | -0.1 |

N/C=C/[SiH3] and CN(C)C (trimethylamine), H···N:

| distance (Å) | energy (kcal/mol) |
| --- | --- |
| 1.66 | -2.9 |
| 1.86 | -6.3 |
| 2.06 | -7.1 |
| 2.26 | -6.6 |
| 2.46 | -5.8 |
| 2.76 | -4.4 |
| 3.06 | -3.3 |
| 3.56 | -2.0 |
| 4.06 | -1.2 |
| 5.06 | -0.5 |
| 6.06 | -0.3 |
| 8.06 | -0.1 |

C=C(O)C[SiH3] and C=C (ethylene), H···C:

| distance (Å) | energy (kcal/mol) |
| --- | --- |
| 2.02 | -1.8 |
| 2.22 | -3.3 |
| 2.42 | -3.6 |
| 2.62 | -3.4 |
| 2.82 | -3.0 |
| 3.12 | -2.3 |
| 3.42 | -1.7 |
| 3.92 | -1.0 |
| 4.42 | -0.6 |
| 5.42 | -0.3 |
| 6.42 | -0.1 |
| 8.42 | 0.0 |

C[C@@H](O)[C@@H](C)O and c1cc[nH]c1 (pyrrole), O···H:

| distance (Å) | energy (kcal/mol) |
| --- | --- |
| 1.54 | -2.6 |
| 1.74 | -6.7 |
| 1.94 | -7.6 |
| 2.14 | -7.2 |
| 2.34 | -6.2 |
| 2.64 | -4.8 |
| 2.94 | -3.6 |
| 3.44 | -2.2 |
| 3.94 | -1.4 |
| 4.94 | -0.7 |
| 5.94 | -0.4 |
| 7.94 | -0.2 |

CC#CC#CC and c1ccccc1 (benzene), C···C:

| distance (Å) | energy (kcal/mol) |
| --- | --- |
| 3.01 | -1.6 |
| 3.21 | -3.1 |
| 3.41 | -3.4 |
| 3.61 | -3.2 |
| 3.81 | -2.8 |
| 4.11 | -2.2 |
| 4.41 | -1.6 |
| 4.91 | -1.0 |
| 5.41 | -0.6 |
| 6.41 | -0.2 |
| 7.41 | -0.1 |
| 9.41 | 0.0 |

c1ccncc1 (pyridine) and CC(C)C (isobutane), C···C:

| distance (Å) | energy (kcal/mol) |
| --- | --- |
| 3.18 | -1.2 |
| 3.38 | -2.2 |
| 3.58 | -2.5 |
| 3.78 | -2.3 |
| 3.98 | -2.0 |
| 4.28 | -1.5 |
| 4.58 | -1.1 |
| 5.08 | -0.7 |
| 5.58 | -0.4 |
| 6.58 | -0.2 |
| 7.58 | -0.1 |
| 9.58 | 0.0 |